# Conformers, calculated (gas phase, atoms numbered as in the SMILES, hydrogens last, ±0.4 kJ/mol)

## CC(C)(C)c1cccc2cc(C(F)(F)F)[nH]c12

| conformer | shape | energy above the lowest (kJ/mol) |
| --- | --- | --- |
| 1 | C1-C2-C5-C6 0°; C10-C11-C12-F13 3° | 0.00 |
| 2 | C1-C2-C5-C6 -180°; C10-C11-C12-F13 24° | 7.28 |

## CO/C(Cc1cccs1)=N/CCc1ccccc1

| conformer | shape | energy above the lowest (kJ/mol) |
| --- | --- | --- |
| 1 | C1-O2-C3-C4 -177°; O2-C3-C4-C5 94°; C3-C4-C5-C6 3°; C3-N10-C11-C12 144°; N10-C11-C12-C13 -65° | 0.00 |
| 2 | C1-O2-C3-C4 177°; O2-C3-C4-C5 -98°; C3-C4-C5-C6 -128°; C3-N10-C11-C12 104°; N10-C11-C12-C13 -70° | 1.25 |
| 3 | C1-O2-C3-C4 -177°; O2-C3-C4-C5 105°; C3-C4-C5-C6 126°; C3-N10-C11-C12 106°; N10-C11-C12-C13 178° | 3.08 |
| 4 | C1-O2-C3-C4 -180°; O2-C3-C4-C5 110°; C3-C4-C5-C6 -30°; C3-N10-C11-C12 116°; N10-C11-C12-C13 -176° | 3.65 |
| 5 | C1-O2-C3-C4 -176°; O2-C3-C4-C5 96°; C3-C4-C5-C6 116°; C3-N10-C11-C12 -177°; N10-C11-C12-C13 -178° | 9.52 |

## O=C(c1cnoc1)N1CCCC[C@@H]2CCCN[C@@H]21

| conformer | shape | energy above the lowest (kJ/mol) |
| --- | --- | --- |
| 1 | O1-C2-C3-C4 23°; O1-C2-N8-C9 -160°; C12 on C13 axial; N8 on C18 equatorial; hydrogen bond N17-H···O1 2.10 Å | 0.00 |
| 2 | O1-C2-C3-C4 -21°; O1-C2-N8-C9 173°; C12 on C13 equatorial; N8 on C18 axial; hydrogen bond N17-H···O1 2.28 Å | 0.26 |
| 3 | O1-C2-C3-C4 -132°; O1-C2-N8-C9 -167°; C12 on C13 equatorial; N8 on C18 axial; hydrogen bond N17-H···O1 2.25 Å | 7.72 |
| 4 | O1-C2-C3-C4 -148°; O1-C2-N8-C9 12°; C12 on C13 axial; N8 on C18 equatorial | 13.96 |
| 5 | O1-C2-C3-C4 -118°; O1-C2-N8-C9 3°; C12 on C13 equatorial; N8 on C18 axial | 22.38 |